# Calculated bonds broken and formed (gas phase, 298.15 K, bond dissociation enthalpies in kJ/mol, ±2 kJ/mol)

O=CC(=O)CCO + ClCl -> Cl + O=CC(=O)C(Cl)CO: ΔH -107.9 kJ/mol
  broken: H-C in O=CC(=O)CCO 384.5, Cl-Cl in ClCl 242.0
  formed: H-Cl in Cl 431.1, C-Cl in O=CC(=O)C(Cl)CO 303.3